Bond dissociation enthalpies of FC(F)C1CSCS1 (computed, gas phase, 298.15 K, from a machine-learned potential, ±1.9 kJ/mol):

{"bond": "C-C", "radicals_formed": "F[CH]F + [CH]1CSCS1", "bond_dissociation_enthalpy_kj_per_mol": 362.1}
{"bond": "C-H", "radicals_formed": "FC(F)C1CS[CH]S1 + [H]", "bond_dissociation_enthalpy_kj_per_mol": 366.9}
{"bond": "C-H", "radicals_formed": "FC(F)C1[CH]SCS1 + [H]", "bond_dissociation_enthalpy_kj_per_mol": 384.5}
{"bond": "C-H", "radicals_formed": "FC(F)[C]1CSCS1 + [H]", "bond_dissociation_enthalpy_kj_per_mol": 387.4}
{"bond": "C-H", "radicals_formed": "F[C](F)C1CSCS1 + [H]", "bond_dissociation_enthalpy_kj_per_mol": 429.2}
{"bond": "C-F", "radicals_formed": "[F] + F[CH]C1CSCS1", "bond_dissociation_enthalpy_kj_per_mol": 503.3}